**Computed electron affinities of radicals (isolated molecules, 298.15 K, machine-learned potential, ±2 kJ/mol)**

radical	anion	electron affinity (kJ/mol)
C[N]C1CCCOC1O	C[N-]C1CCCOC1O	141.7